Isomers of C8H10, computed (gas phase, 298.15 K, ±0.016 eV)

isomer,enthalpy above the lowest of these (eV)
C#CCC(=C)C1CC1,2.062
C#C[C@H]1C[C@H]1/C=C/C,1.946
C=C[C@H]1C[C@H]1C#CC,1.873
C#C/C=C\[C@H]1C[C@@H]1C,1.836
C=C(C#CC)C1CC1,1.823
C#C[C@H]1[C@@H]2CCC[C@H]12,1.324
C#CCC1=CCCC1,1.049
C1=C[C@H]2C=C[C@@H](C1)C2,0.000